**Conformers, computed (gas phase, atoms numbered as in the SMILES, hydrogens last, ±0.1 kcal/mol)**

**CO[C@H]1CC[C@H]2[C@@H](S(C)(=O)=O)CC[C@]2(OC)CC1**

{"conformer": "1", "shape": "C1-O2-C3-C4 154°; C6-C7-S8-C9 57°; C13-C14-O15-C16 -72°", "energy_above_the_lowest_kcal_per_mol": 0.00}
{"conformer": "2", "shape": "C1-O2-C3-C4 65°; C6-C7-S8-C9 57°; C13-C14-O15-C16 -72°", "energy_above_the_lowest_kcal_per_mol": 0.04}
{"conformer": "3", "shape": "C1-O2-C3-C4 168°; C6-C7-S8-C9 59°; C13-C14-O15-C16 -64°", "energy_above_the_lowest_kcal_per_mol": 0.49}
{"conformer": "4", "shape": "C1-O2-C3-C4 67°; C6-C7-S8-C9 56°; C13-C14-O15-C16 -59°", "energy_above_the_lowest_kcal_per_mol": 0.73}
{"conformer": "5", "shape": "C1-O2-C3-C4 158°; C6-C7-S8-C9 -177°; C13-C14-O15-C16 -66°", "energy_above_the_lowest_kcal_per_mol": 1.43}

**CO[C@H]1CC[C@H]2[C@@H](S(C)(=O)=O)CC[C@@]2(OC)CC1**

{"conformer": "1", "shape": "C1-O2-C3-C4 62°; C6-C7-S8-C9 172°; C13-C14-O15-C16 68°", "energy_above_the_lowest_kcal_per_mol": 0.00}
{"conformer": "2", "shape": "C1-O2-C3-C4 67°; C6-C7-S8-C9 -164°; C13-C14-O15-C16 69°", "energy_above_the_lowest_kcal_per_mol": 0.33}
{"conformer": "3", "shape": "C1-O2-C3-C4 168°; C6-C7-S8-C9 -164°; C13-C14-O15-C16 178°", "energy_above_the_lowest_kcal_per_mol": 0.37}
{"conformer": "4", "shape": "C1-O2-C3-C4 171°; C6-C7-S8-C9 -49°; C13-C14-O15-C16 72°", "energy_above_the_lowest_kcal_per_mol": 0.40}
{"conformer": "5", "shape": "C1-O2-C3-C4 76°; C6-C7-S8-C9 -50°; C13-C14-O15-C16 71°", "energy_above_the_lowest_kcal_per_mol": 0.61}